Calculated bonds broken and formed (gas phase, 298.15 K, bond dissociation enthalpies in kJ/mol, ±2 kJ/mol)

CCN1CCC(C(C)(C)C)CC1=O + Cl → CC(C)(C)C1CCN(CCCl)C(=O)C1 + [H][H]: ΔH 62 kJ/mol
  broken: C-H in CCN1CCC(C(C)(C)C)CC1=O 427, Cl-H in Cl 431
  formed: C-Cl in CC(C)(C)C1CCN(CCCl)C(=O)C1 361, H-H in [H][H] 435

CCN1CCC(CO)CC1=O + ClCl → O=C1CC(CO)CCN1CCl + CCl: ΔH -90 kJ/mol
  broken: C-C in CCN1CCC(CO)CC1=O 350, Cl-Cl in ClCl 242
  formed: C-Cl in O=C1CC(CO)CCN1CCl 332, C-Cl in CCl 350

CCN1CCC(F)CC1=O + Cl → O=C1CC(F)CCN1CCl + C: ΔH 14 kJ/mol
  broken: C-C in CCN1CCC(F)CC1=O 350, Cl-H in Cl 431
  formed: C-Cl in O=C1CC(F)CCN1CCl 329, C-H in C 438

CCN1CCC(S)CC1=O + N → NN1CCC(S)CC1=O + CC: ΔH 99 kJ/mol
  broken: N-C in CCN1CCC(S)CC1=O 390, N-H in N 449
  formed: N-N in NN1CCC(S)CC1=O 317, C-H in CC 423

CN(C)C1CCN(C(F)(F)F)C(=O)C1 + Cl → CN(C)C1CCN(Cl)C(=O)C1 + FC(F)F: ΔH 134 kJ/mol
  broken: N-C in CN(C)C1CCN(C(F)(F)F)C(=O)C1 410, Cl-H in Cl 431
  formed: N-Cl in CN(C)C1CCN(Cl)C(=O)C1 261, C-H in FC(F)F 446